Computed bond dissociation enthalpy by substituent (isolated molecules, 298.15 K, machine-learned potential, ±0.5 kcal/mol)

substituent: molecule, product, bond dissociation enthalpy (kcal/mol)
- tert-butyl: CN(CC(C)(C)C)C(=O)CC1CC1, [CH3] + CC(C)(C)C[N]C(=O)CC1CC1, 87.0
- isopropyl: CC(C)CN(C)C(=O)CC1CC1, CC(C)C[N]C(=O)CC1CC1 + [CH3], 87.3
- dimethylamino: CN(C)CN(C)C(=O)CC1CC1, CN(C)C[N]C(=O)CC1CC1 + [CH3], 87.7
- hydroxymethyl: CN(CCO)C(=O)CC1CC1, [CH3] + O=C(CC1CC1)[N]CCO, 87.9
- aminomethyl: CN(CCN)C(=O)CC1CC1, [CH3] + NCC[N]C(=O)CC1CC1, 87.9
- formyl: CN(CC=O)C(=O)CC1CC1, [CH3] + O=CC[N]C(=O)CC1CC1, 88.2
- methyl: CCN(C)C(=O)CC1CC1, CC[N]C(=O)CC1CC1 + [CH3], 88.2
- ethyl: CCCN(C)C(=O)CC1CC1, CCC[N]C(=O)CC1CC1 + [CH3], 88.3
- methoxycarbonyl: COC(=O)CN(C)C(=O)CC1CC1, COC(=O)C[N]C(=O)CC1CC1 + [CH3], 88.8
- mercapto: CN(CS)C(=O)CC1CC1, [CH3] + O=C(CC1CC1)[N]CS, 89.2
- ethynyl: C#CCN(C)C(=O)CC1CC1, C#CC[N]C(=O)CC1CC1 + [CH3], 89.3
- vinyl: C=CCN(C)C(=O)CC1CC1, C=CC[N]C(=O)CC1CC1 + [CH3], 89.4
- cyanomethyl: CN(CCC#N)C(=O)CC1CC1, [CH3] + N#CCC[N]C(=O)CC1CC1, 89.5
- fluoromethyl: CN(CCF)C(=O)CC1CC1, [CH3] + O=C(CC1CC1)[N]CCF, 89.8
- benzyl: CN(CCc1ccccc1)C(=O)CC1CC1, [CH3] + O=C(CC1CC1)[N]CCc1ccccc1, 90.0
- 2-thienyl: CN(Cc1cccs1)C(=O)CC1CC1, [CH3] + O=C(CC1CC1)[N]Cc1cccs1, 90.3
- carboxy: CN(CC(=O)O)C(=O)CC1CC1, [CH3] + O=C(O)C[N]C(=O)CC1CC1, 90.5
- methylsulfonyl: CN(CS(C)(=O)=O)C(=O)CC1CC1, [CH3] + CS(=O)(=O)C[N]C(=O)CC1CC1, 91.2
- fluoro: CN(CF)C(=O)CC1CC1, [CH3] + O=C(CC1CC1)[N]CF, 91.5
- chloro: CN(CCl)C(=O)CC1CC1, [CH3] + O=C(CC1CC1)[N]CCl, 92.7

- isopropyl: CC(C)c1cccc(CS)c1, CC(C)c1[c]ccc(CS)c1 + [H], 112.3
- methylthio: CSc1cccc(CS)c1, CSc1[c]ccc(CS)c1 + [H], 112.7
- 4-cyanophenyl: N#Cc1ccc(-c2cccc(CS)c2)cc1, N#Cc1ccc(-c2[c]ccc(CS)c2)cc1 + [H], 112.9
- H: SCc1ccccc1, SCc1cc[c]cc1 + [H], 112.9
- cyanomethyl: N#CCc1cccc(CS)c1, N#CCc1[c]ccc(CS)c1 + [H], 113.1
- nitroamino: O=[N+]([O-])Nc1cccc(CS)c1, O=[N+]([O-])Nc1[c]ccc(CS)c1 + [H], 113.9
- azido: [N-]=[N+]=Nc1cccc(CS)c1, [N-]=[N+]=Nc1[c]ccc(CS)c1 + [H], 114.1
- dimethoxyphosphoryloxy: COP(=O)(OC)Oc1cccc(CS)c1, COP(=O)(OC)Oc1[c]ccc(CS)c1 + [H], 115.3
- nitrooxy: O=[N+]([O-])Oc1cccc(CS)c1, O=[N+]([O-])Oc1[c]ccc(CS)c1 + [H], 115.4
- sulfooxy: O=S(=O)(O)Oc1cccc(CS)c1, O=S(=O)(O)Oc1[c]ccc(CS)c1 + [H], 115.7

- methylsulfonyl: CC(C)(S)CS(C)(=O)=O, [CH3] + C[C](S)CS(C)(=O)=O, 79.8
- dimethylamino: CN(C)CC(C)(C)S, C[C](S)CN(C)C + [CH3], 80.2
- isopropyl: CC(C)CC(C)(C)S, C[C](S)CC(C)C + [CH3], 80.7
- trifluoromethyl: CC(C)(S)CC(F)(F)F, [CH3] + C[C](S)CC(F)(F)F, 81.2
- methylthio: CSCC(C)(C)S, CSC[C](C)S + [CH3], 81.4
- formyl: CC(C)(S)CC=O, [CH3] + C[C](S)CC=O, 82.5
- chloro: CC(C)(S)CCl, [CH3] + C[C](S)CCl, 82.7
- carbamoyl: CC(C)(S)CC(N)=O, [CH3] + C[C](S)CC(N)=O, 82.7
- mercapto: CC(C)(S)CS, [CH3] + C[C](S)CS, 82.7
- amino: CC(C)(S)CN, [CH3] + C[C](S)CN, 82.7
- cyclopropyl: CC(C)(S)CC1CC1, [CH3] + C[C](S)CC1CC1, 82.9
- ethyl: CCCC(C)(C)S, CCC[C](C)S + [CH3], 82.9
- vinyl: C=CCC(C)(C)S, C=CC[C](C)S + [CH3], 82.9
- acetyl: CC(=O)CC(C)(C)S, C[C](S)CC(C)=O + [CH3], 83.1
- H: CC(C)(C)S, [CH3] + C[C](C)S, 83.6
- methoxycarbonyl: COC(=O)CC(C)(C)S, COC(=O)C[C](C)S + [CH3], 83.8
- carboxy: CC(C)(S)CC(=O)O, [CH3] + C[C](S)CC(=O)O, 84.3
- fluoro: CC(C)(S)CF, [CH3] + C[C](S)CF, 84.4
- acetamido: CC(=O)NCC(C)(C)S, C[C](S)CNC(C)=O + [CH3], 84.4
- hydroxy: CC(C)(S)CO, [CH3] + C[C](S)CO, 85.6